# Conformers (calculated, isolated molecules, atoms numbered as in the SMILES, hydrogens last, machine-learned potential, ±0.1 kcal/mol)

## CCC(=O)[C@H]1CC[C@@H](NC(=O)N[C@@H](S)n2ncc(Cl)n2)CO1

conformer: shape, relative energy (kcal/mol)
1: C1-C2-C3-O4 11°; C2-C3-C5-C6 89°; C7-C8-N9-C10 -70°; C8-N9-C10-O11 -7°; N9-C10-N12-C13 19°; C3 on C5 equatorial; N9 on C8 axial; hydrogen bond N9-H···N16 2.06 Å, 0.00
2: C1-C2-C3-O4 -1°; C2-C3-C5-C6 -110°; C7-C8-N9-C10 -74°; C8-N9-C10-O11 -8°; N9-C10-N12-C13 166°; C3 on C5 equatorial; N9 on C8 axial, 0.47
3: C1-C2-C3-O4 -102°; C2-C3-C5-C6 -112°; C7-C8-N9-C10 -71°; C8-N9-C10-O11 -8°; N9-C10-N12-C13 168°; C3 on C5 equatorial; N9 on C8 axial, 0.58
4: C1-C2-C3-O4 -106°; C2-C3-C5-C6 -110°; C7-C8-N9-C10 -156°; C8-N9-C10-O11 4°; N9-C10-N12-C13 29°; C3 on C5 equatorial; N9 on C8 axial; hydrogen bond N9-H···N20 2.08 Å, 0.98
5: C1-C2-C3-O4 2°; C2-C3-C5-C6 -127°; C7-C8-N9-C10 -115°; C8-N9-C10-O11 8°; N9-C10-N12-C13 -167°; C3 on C5 equatorial; N9 on C8 axial, 1.29

## CCC(=O)[C@H]1CC[C@H]2SCC[C@]21C

1: C1-C2-C3-O4 -8°; C2-C3-C5-C6 155°, 0.00
2: C1-C2-C3-O4 -9°; C2-C3-C5-C6 145°, 0.61
3: C1-C2-C3-O4 -5°; C2-C3-C5-C6 38°, 0.71
4: C1-C2-C3-O4 0°; C2-C3-C5-C6 -7°, 1.05
5: C1-C2-C3-O4 94°; C2-C3-C5-C6 156°, 1.12

## CCC(=O)[C@H]1CCN[C@@H](S(N)(=O)=O)CC1

1: C1-C2-C3-O4 9°; C2-C3-C5-C6 -179°; N8-C9-S10-N11 -54°; C9-S10-N11-H28 -112°, 0.00
2: C1-C2-C3-O4 -12°; C2-C3-C5-C6 43°; N8-C9-S10-N11 70°; C9-S10-N11-H28 -126°, 0.76
3: C1-C2-C3-O4 -10°; C2-C3-C5-C6 155°; N8-C9-S10-N11 -167°; C9-S10-N11-H28 116°, 0.78
4: C1-C2-C3-O4 -6°; C2-C3-C5-C6 144°; N8-C9-S10-N11 69°; C9-S10-N11-H28 -95°, 1.80
5: C1-C2-C3-O4 -12°; C2-C3-C5-C6 -84°; N8-C9-S10-N11 -157°; C9-S10-N11-H28 -125°, 2.52